Reaction enthalpies from bond strengths, calculated (isolated molecules, 298.15 K, bond dissociation enthalpies in kcal/mol, ±0.5 kcal/mol)

CSCNCN + chlorine (ClCl) -> hydrogen chloride (Cl) + CSC(Cl)NCN
Broken: H-C in CSCNCN 89.2, Cl-Cl in chlorine (ClCl) 57.8
Formed: H-Cl in hydrogen chloride (Cl) 103.0, C-Cl in CSC(Cl)NCN 76.0
ΔH = 147.0 - 179.0 = -32.0 kcal/mol

CSCNCNC(C)=O + methane (C) -> CCNCSC + acetamide (CC(N)=O)
Broken: C-N in CSCNCNC(C)=O 92.7, C-H in methane (C) 104.7
Formed: C-C in CCNCSC 83.3, N-H in acetamide (CC(N)=O) 111.6
ΔH = 197.4 - 194.9 = 2.5 kcal/mol

CSCNCS(C)(=O)=O + hydrogen sulfide (S) -> CS(=O)(=O)CNCS + methanethiol (CS)
Broken: C-S in CSCNCS(C)(=O)=O 66.9, S-H in hydrogen sulfide (S) 90.9
Formed: C-S in CS(=O)(=O)CNCS 68.1, S-H in methanethiol (CS) 86.1
ΔH = 157.8 - 154.2 = 3.6 kcal/mol

ClCNCBr + hydrogen ([H][H]) -> CNCBr + hydrogen chloride (Cl)
Broken: C-Cl in ClCNCBr 77.9, H-H in hydrogen ([H][H]) 104.1
Formed: C-H in CNCBr 94.6, Cl-H in hydrogen chloride (Cl) 103.0
ΔH = 182.0 - 197.6 = -15.6 kcal/mol

FCNCC(F)(F)F + ammonia (N) -> NCC(F)(F)F + NCF
Broken: C-N in FCNCC(F)(F)F 87.2, N-H in ammonia (N) 107.2
Formed: C-N in NCC(F)(F)F 89.4, N-H in NCF 104.0
ΔH = 194.4 - 193.4 = 1.0 kcal/mol

FCNCC1CC1 + hydrogen sulfide (S) -> FCNCS + cyclopropane (C1CC1)
Broken: C-C in FCNCC1CC1 93.6, S-H in hydrogen sulfide (S) 90.9
Formed: C-S in FCNCS 69.7, C-H in cyclopropane (C1CC1) 108.7
ΔH = 184.5 - 178.4 = 6.1 kcal/mol